Geometry and vibrations (calculated, gas phase, Å, at the energy minimum)

CC(=O)C/C=C/C=C/C=C\F, C9H11FO:

Harmonic vibrations (cm^-1): 28, 36, 69, 84, 97, 137, 171, 202, 246, 290, 320, 386, 428, 496, 506, 547, 607, 728, 770, 792, 846, 891, 901, 917, 967, 980, 1016, 1020, 1043, 1094, 1148, 1154, 1195, 1236, 1260, 1274, 1301, 1322, 1329, 1353, 1394, 1426, 1470, 1479, 1486, 1639, 1693, 1703, 1776, 3041, 3050, 3111, 3113, 3138, 3147, 3152, 3165, 3173, 3192, 3238
Zero-point energy: 111.2 kcal/mol
Entropy at 298.15 K (vibrations below 60 cm^-1 counted as 60): 465.6 J/(mol K)
Rotational constants (GHz): 3.548, 0.283, 0.275

22
CC(=O)C/C=C/C=C/C=C\F
C 0.343 -2.390 0.388
H 0.984 0.176 0.858
C -1.243 3.326 0.657
H -1.402 2.306 1.008
O -0.796 3.940 -1.603
H -0.671 3.848 1.425
C -0.452 3.318 -0.624
H -2.193 3.827 0.507
H 1.294 2.486 0.331
C 0.427 1.040 -0.972
F 0.634 -4.664 2.090
C 0.561 0.006 -0.128
C -0.022 -3.747 0.046
H -0.135 -5.816 0.619
C 0.124 -4.796 0.855
C 0.187 -1.352 -0.457
H 0.005 0.871 -1.957
H -0.440 -3.947 -0.931
H 0.764 -2.220 1.371
H 1.466 2.860 -1.402
C 0.800 2.453 -0.641
H -0.235 -1.526 -1.441

CC(=O)C/C=C/C=C\C=C\F, C9H11FO:

Harmonic vibrations (cm^-1): 24, 35, 78, 85, 112, 138, 170, 203, 220, 287, 330, 376, 420, 495, 516, 546, 596, 660, 765, 807, 844, 869, 899, 927, 975, 982, 1010, 1041, 1056, 1098, 1149, 1156, 1192, 1254, 1264, 1269, 1291, 1326, 1334, 1350, 1394, 1456, 1470, 1479, 1486, 1629, 1691, 1705, 1777, 3042, 3051, 3112, 3114, 3150, 3154, 3160, 3165, 3175, 3202, 3215
Zero-point energy: 111.2 kcal/mol
Entropy at 298.15 K (vibrations below 60 cm^-1 counted as 60): 464.9 J/(mol K)
Rotational constants (GHz): 2.672, 0.313, 0.295

22
CC(=O)C/C=C/C=C\C=C\F
C -0.560 0.275 -0.224
H -0.523 -2.284 -4.570
H 2.521 0.851 2.767
H -2.344 -0.918 -0.434
H 0.806 -0.338 -2.594
H -1.826 0.534 1.430
H 0.845 2.043 1.125
C 1.643 0.229 2.946
C -1.159 -1.224 -2.126
H 1.768 -0.321 3.872
H -1.895 -1.905 -2.534
C -0.887 0.811 0.961
C 0.023 -1.001 -2.934
C 0.424 1.109 3.024
O -0.198 1.269 4.050
H -0.583 2.662 1.990
H 1.555 -0.458 2.104
C -1.415 -0.660 -0.927
F 1.269 -1.399 -4.862
C -0.022 1.766 1.726
C 0.178 -1.602 -4.112
H 0.381 0.561 -0.680

CC(=O)C/C=C/C=C/C=C\OC(C)=O, C11H14O3:

Harmonic vibrations (cm^-1): 20, 30, 33, 48, 66, 76, 97, 117, 122, 156, 190, 219, 241, 286, 328, 348, 413, 461, 482, 513, 518, 598, 611, 636, 688, 765, 790, 852, 857, 893, 940, 942, 962, 969, 995, 1020, 1038, 1070, 1071, 1112, 1151, 1174, 1191, 1217, 1240, 1260, 1272, 1319, 1322, 1329, 1373, 1398, 1408, 1426, 1452, 1474, 1480, 1486, 1487, 1642, 1697, 1705, 1780, 1820, 3002, 3043, 3066, 3072, 3114, 3135, 3141, 3147, 3164, 3170, 3172, 3185, 3188, 3246
Zero-point energy: 142.3 kcal/mol
Entropy at 298.15 K (vibrations below 60 cm^-1 counted as 60): 547.3 J/(mol K)
Rotational constants (GHz): 2.233, 0.151, 0.144

28
CC(=O)C/C=C/C=C/C=C\OC(C)=O
C -1.105 -0.520 -4.628
O 0.765 -0.006 6.109
C -1.570 0.432 -5.699
C 0.613 0.744 5.186
H -0.718 0.895 -6.196
C 0.612 -1.467 2.387
C -0.047 0.019 -3.679
O 0.551 0.341 3.886
C 0.676 -1.011 3.642
H 0.494 -2.214 -0.188
H 0.876 0.075 -4.268
H -2.188 -0.093 -6.420
H 0.824 -1.625 4.515
H 0.292 0.420 1.363
H -0.472 2.533 4.812
O -1.533 -1.648 -4.538
H 0.036 0.734 -1.059
H 0.719 -2.535 2.254
H 1.274 2.708 4.717
H -2.149 1.233 -5.237
C 0.467 2.231 5.270
C 0.152 -0.822 -2.464
C 0.372 -1.146 -0.037
C 0.412 -0.646 1.214
H -0.294 1.049 -3.412
H 0.272 -1.887 -2.624
H 0.495 2.537 6.310
C 0.173 -0.331 -1.216

CC(=O)C/C=C/C=C/C=C\c1ccc(C#N)cc1, C16H15NO:

Harmonic vibrations (cm^-1): 17, 24, 33, 50, 56, 96, 104, 111, 117, 146, 187, 219, 242, 258, 274, 329, 351, 405, 413, 414, 460, 483, 512, 523, 550, 564, 614, 643, 660, 715, 757, 769, 784, 831, 852, 856, 858, 876, 898, 956, 963, 980, 989, 995, 1027, 1039, 1040, 1089, 1120, 1129, 1171, 1187, 1196, 1208, 1216, 1227, 1243, 1272, 1313, 1320, 1326, 1330, 1342, 1376, 1400, 1432, 1447, 1456, 1474, 1486, 1544, 1595, 1631, 1656, 1672, 1699, 1780, 2278, 3003, 3044, 3073, 3114, 3136, 3146, 3148, 3165, 3167, 3171, 3172, 3186, 3197, 3209, 3212
Zero-point energy: 165.5 kcal/mol
Entropy at 298.15 K (vibrations below 60 cm^-1 counted as 60): 578.7 J/(mol K)
Rotational constants (GHz): 0.821, 0.113, 0.102

33
CC(=O)C/C=C/C=C/C=C\c1ccc(C#N)cc1
C 0.578 1.607 0.343
C 1.020 -2.742 1.093
C 3.292 -3.377 0.623
C 2.378 -2.404 1.046
N 0.689 -7.279 -0.524
C -1.097 3.146 -0.575
H 3.578 -5.371 -0.121
H -1.990 4.039 -2.301
C 2.876 -1.088 1.465
C -0.586 1.911 -0.460
H 2.795 0.984 1.642
C 2.867 -4.631 0.215
H -1.051 1.085 -0.989
H -2.785 2.577 -1.770
C 1.056 -6.235 -0.181
H 4.347 -3.138 0.603
H -5.216 5.284 -0.883
H 0.306 -2.026 1.472
O -3.034 4.926 0.345
C -2.288 3.479 -1.406
H 1.033 2.431 0.882
C 2.299 0.109 1.235
H -4.525 4.698 -2.422
C 1.506 -4.941 0.242
H 0.658 -0.444 -0.094
C -4.643 4.494 -1.358
H 3.823 -1.096 1.991
H -5.182 3.550 -1.267
C 0.584 -3.995 0.691
C -3.299 4.359 -0.690
H -0.465 -4.250 0.733
C 1.113 0.374 0.452
H -0.640 3.965 -0.033

CC(=O)C/C=C/C=C/C=C\c1ccc(Cl)cc1, C15H15ClO:

Harmonic vibrations (cm^-1): 17, 26, 37, 40, 55, 87, 108, 142, 146, 178, 204, 255, 264, 276, 321, 340, 371, 390, 418, 441, 473, 492, 541, 544, 604, 622, 640, 703, 745, 768, 792, 818, 844, 848, 866, 897, 903, 958, 970, 978, 988, 990, 1028, 1034, 1044, 1083, 1107, 1120, 1123, 1152, 1186, 1198, 1213, 1235, 1259, 1272, 1298, 1310, 1324, 1328, 1336, 1353, 1394, 1425, 1451, 1470, 1480, 1486, 1529, 1604, 1627, 1644, 1672, 1689, 1776, 3041, 3052, 3112, 3113, 3136, 3145, 3147, 3153, 3165, 3165, 3169, 3181, 3194, 3212, 3213
Zero-point energy: 160.9 kcal/mol
Entropy at 298.15 K (vibrations below 60 cm^-1 counted as 60): 564.9 J/(mol K)
Rotational constants (GHz): 0.806, 0.112, 0.103

32
CC(=O)C/C=C/C=C/C=C\c1ccc(Cl)cc1
C -0.045 -2.463 2.141
C 0.419 -2.570 4.490
H -2.584 2.895 -1.727
H -0.110 4.080 -1.572
H -0.893 1.249 -3.711
C -2.203 2.731 -2.735
C 1.311 -2.639 1.845
H -0.078 5.496 -2.661
H 1.892 -2.125 -1.535
H 3.250 -2.974 2.702
O -1.458 4.266 -4.400
H -3.036 2.557 -3.416
C -0.848 0.923 -1.637
C 1.768 -2.771 4.228
H 0.103 -0.512 0.418
C 1.427 -1.932 -0.575
Cl -0.135 -2.522 6.129
C 0.480 -0.839 -0.544
C -1.265 1.562 -2.741
C -1.460 3.965 -3.228
H -1.425 5.243 -1.528
C -0.709 4.751 -2.187
C 2.201 -2.813 2.911
C 0.075 -0.190 -1.655
C -0.494 -2.424 3.455
C 1.820 -2.691 0.468
H -0.762 -2.386 1.336
H -1.543 -2.296 3.678
H 0.449 -0.509 -2.622
H 2.462 -2.895 5.046
H -1.221 1.238 -0.667
H 2.613 -3.408 0.293